Computed positions (Å) and forces (kJ/mol/Å, ±0.9), distorted molecules. Atoms in the order of the SMILES, hydrogens last

Nc1ccc(/C=C/Oc2ccccc2)cc1

Energy above the relaxed shape: 717.2 kJ/mol

atom x y z Fx Fy Fz
N1 -0.780 1.376 -5.520 -9.1 -10.3 -344.6
C2 -0.432 0.715 -4.374 -332.6 159.7 -49.6
C3 -1.288 0.660 -3.339 -620.7 16.6 355.3
C4 -1.159 0.010 -2.085 1270.1 0.9 -973.9
C5 0.343 -0.478 -1.914 -588.6 82.3 168.6
C6 0.492 -1.120 -0.546 740.1 -198.2 -901.8
C7 0.012 -0.798 0.539 -539.6 349.9 535.1
O8 0.368 -1.495 1.612 -57.9 249.1 367.5
C9 0.222 -0.540 2.999 29.7 -1074.5 -634.0
C10 0.316 0.684 2.977 -18.2 737.3 167.0
C11 0.182 1.331 4.222 140.8 -108.7 51.6
C12 0.285 0.539 5.402 -91.9 -116.4 -631.0
C13 0.204 -0.856 5.159 -2.9 -140.4 597.5
C14 0.144 -1.459 3.935 41.3 -181.3 408.8
C15 1.191 -0.273 -3.017 107.4 -396.2 740.0
C16 0.743 0.260 -4.119 570.2 -95.8 -361.9
H17 -0.270 0.995 -6.343 -2.4 61.1 95.3
H18 -1.745 1.279 -5.844 17.9 8.7 91.5
H19 -2.391 1.102 -3.439 229.6 -67.7 -31.6
H20 -1.814 0.074 -1.467 -722.3 18.4 717.3
H21 1.487 -1.759 -0.489 -212.1 80.9 4.0
H22 -0.888 0.023 0.610 210.4 -193.0 10.8
H23 0.453 1.143 2.076 19.9 159.1 -190.7
H24 0.216 2.392 4.203 -15.3 72.2 40.6
H25 0.041 1.047 6.210 -38.4 144.5 418.0
H26 0.181 -1.548 6.239 6.9 176.5 -327.3
H27 0.219 -2.556 3.932 -33.3 81.1 -82.7
H28 2.168 -0.803 -2.773 -82.1 116.8 -127.7
H29 1.540 0.158 -4.834 -17.2 67.0 -111.6

NC/C(Cc1cccs1)=N\O

Energy above the relaxed shape: 606.1 kJ/mol

atom x y z Fx Fy Fz
N1 -0.565 0.705 2.055 19.1 -0.6 101.2
C2 0.576 1.089 1.294 354.2 9.7 454.3
C3 0.398 1.317 -0.107 195.7 42.7 -208.0
C4 1.013 0.449 -1.276 -280.1 -305.0 696.8
C5 0.079 -0.843 -1.037 829.8 -92.9 40.1
C6 0.829 -2.080 -0.529 -580.9 312.7 -186.6
C7 -0.310 -3.033 -0.531 2175.3 -920.3 809.1
C8 -1.341 -2.743 -0.855 -2336.6 639.6 -902.6
S9 -1.437 -0.997 -1.611 -98.8 -168.3 101.5
N10 -0.029 2.383 -0.598 -238.4 345.4 4.8
O11 -0.628 3.311 0.506 19.9 -18.0 -83.9
H12 -0.991 -0.012 1.566 -101.3 -214.3 -81.1
H13 -1.259 1.402 2.042 -64.4 136.1 7.5
H14 1.398 0.248 1.543 -152.7 177.9 -96.7
H15 0.972 2.084 1.889 -63.6 -216.7 -195.3
H16 2.027 0.300 -0.986 67.5 -45.0 -45.2
H17 0.778 0.952 -2.076 -60.4 228.1 -446.8
H18 1.797 -2.175 -0.093 32.9 9.7 2.4
H19 -0.037 -4.180 -0.157 -84.2 282.5 -85.0
H20 -2.410 -3.133 -1.159 264.5 -8.9 127.6
H21 -1.008 4.152 0.106 102.4 -194.2 -14.0

O=c1cc([SiH3])cc[nH]1

Energy above the relaxed shape: 28.7 kJ/mol

atom x y z Fx Fy Fz
O1 -0.653 -3.064 0.370 6.7 8.2 -33.5
C2 -0.433 -1.866 0.454 -33.6 -60.7 138.5
C3 -0.092 -0.981 -0.648 -0.4 17.9 23.2
C4 0.141 0.352 -0.474 1.0 -6.2 -10.3
Si5 0.578 1.433 -1.935 -0.4 0.4 -3.6
C6 0.049 0.917 0.843 -9.4 -41.4 7.4
C7 -0.269 0.110 1.883 -36.8 -133.5 72.6
N8 -0.516 -1.268 1.747 176.6 464.3 -553.9
H9 -0.037 -1.453 -1.619 -0.8 -2.9 4.8
H10 0.605 0.602 -3.151 0.0 -0.3 0.2
H11 -0.424 2.506 -2.077 0.2 -0.1 0.5
H12 1.898 2.055 -1.715 0.4 0.2 0.5
H13 0.226 1.966 1.021 -0.7 -0.7 4.3
H14 -0.357 0.459 2.900 3.1 16.2 0.1
H15 -0.735 -1.816 2.462 -105.6 -261.3 349.2

COOC(=O)CCCO

Energy above the relaxed shape: 25.7 kJ/mol

atom x y z Fx Fy Fz
C1 -0.731 -0.213 3.015 117.3 170.6 83.0
O2 -0.737 1.136 2.514 -55.2 -12.3 34.3
O3 0.195 1.189 1.441 28.1 -3.2 6.2
C4 -0.416 0.924 0.258 219.9 47.0 -3.4
O5 -1.539 0.617 0.127 -223.4 -61.2 -22.8
C6 0.599 1.130 -0.832 -150.1 108.9 -162.0
C7 0.335 0.223 -2.066 0.4 130.9 50.3
C8 0.730 -1.183 -1.788 12.8 -185.4 -30.6
O9 0.190 -1.701 -0.564 -149.3 47.5 -53.6
H10 -1.026 -0.886 2.268 -50.6 -95.6 -87.8
H11 -1.413 -0.157 3.857 -9.0 -19.9 -1.6
H12 0.293 -0.399 3.357 -27.9 -34.7 3.2
H13 1.574 1.027 -0.463 134.5 -20.4 55.6
H14 0.474 2.208 -1.147 15.3 -97.0 31.8
H15 0.936 0.592 -2.921 -47.2 -11.9 34.9
H16 -0.744 0.306 -2.291 49.4 -12.0 -14.1
H17 0.415 -1.833 -2.660 39.5 50.8 82.5
H18 1.811 -1.314 -1.634 -25.6 27.6 -32.7
H19 -0.786 -1.540 -0.622 121.0 -29.8 26.7

N#CCC[C@@H](CO)C(F)(F)F

Energy above the relaxed shape: 171.7 kJ/mol

atom x y z Fx Fy Fz
N1 -2.960 -0.436 -0.589 313.4 69.1 406.0
C2 -2.216 -0.281 0.356 -269.0 -53.1 -274.9
C3 -1.170 -0.167 1.459 -92.2 -736.7 -453.2
C4 0.094 -0.910 0.834 232.0 301.5 272.4
C5 0.941 -0.114 -0.205 -493.0 314.5 -3.5
C6 0.136 0.223 -1.510 251.1 -345.4 -109.1
O7 -0.352 -1.046 -2.044 536.4 125.8 -38.7
C8 1.536 1.191 0.223 -8.9 160.4 252.5
F9 0.574 2.160 0.455 59.2 -107.2 15.5
F10 2.235 1.033 1.429 -84.7 31.9 -154.2
F11 2.366 1.795 -0.627 -0.8 -92.5 1.9
H12 -1.012 0.755 1.619 127.7 639.7 143.9
H13 -1.471 -0.736 2.302 -46.5 -19.7 73.9
H14 -0.037 -1.883 0.490 -86.7 -132.4 -77.4
H15 0.817 -1.027 1.711 -88.4 6.4 -85.0
H16 1.722 -0.650 -0.450 372.0 -302.7 -140.6
H17 0.850 0.631 -2.253 -42.3 -25.4 34.8
H18 -0.630 0.886 -1.412 -200.2 172.7 67.5
H19 -1.230 -1.111 -1.943 -479.0 -7.1 68.0

O[C@@H](/C=C\c1ccc(F)cc1)CF

Energy above the relaxed shape: 963.7 kJ/mol

atom x y z Fx Fy Fz
O1 1.805 1.634 1.130 862.4 -122.4 161.6
C2 1.179 1.532 0.000 -421.4 157.5 -533.4
C3 -0.256 1.887 0.477 -258.2 -92.4 -21.0
C4 -1.295 0.993 0.666 726.5 -344.8 -313.0
C5 -1.027 -0.628 0.258 -891.0 811.1 -210.4
C6 -0.001 -1.211 0.519 1329.7 -472.5 651.1
C7 0.295 -2.618 0.470 -411.1 -64.5 -378.1
C8 -0.702 -3.410 -0.223 -93.8 1523.3 568.5
F9 -0.727 -4.558 -0.273 -2.5 -1229.0 -134.0
C10 -2.058 -2.628 -0.097 -21.5 -1209.3 -590.3
C11 -2.076 -1.422 -0.363 -278.8 1183.0 47.1
C12 1.564 2.778 -0.921 -271.2 227.1 -25.4
F13 2.908 2.748 -1.196 5.6 -23.0 -24.0
H14 2.969 1.574 0.779 -460.2 36.2 189.7
H15 1.227 0.590 -0.753 7.5 154.5 219.7
H16 -0.482 2.965 0.716 56.5 -113.1 -30.7
H17 -2.257 1.115 0.777 -453.3 139.6 112.2
H18 0.983 -0.757 1.304 -303.6 -51.9 -248.4
H19 1.199 -3.063 0.606 255.6 -59.0 73.9
H20 -2.805 -3.226 -0.950 112.4 101.0 292.9
H21 -3.078 -0.714 -0.671 255.5 -237.8 60.4
H22 0.873 2.950 -1.963 201.2 -91.2 262.8
H23 1.359 3.784 -0.279 53.7 -222.4 -131.2